Calculated enthalpies of isomers (isolated molecules, 298.15 K)

C9H15NO2 (±2 kJ/mol)

isomer: relative enthalpy (kJ/mol)
- CC(=O)[C@H]1CCC[C@H](C(N)=O)C1: 0
- CC(=O)N[C@H]1CC[C@@H](C(C)=O)C1: 20
- CC(=O)N[C@@H]1CC[C@@H](C=O)CC1: 38
- O=[N+]([O-])[C@H]1CCC[C@@H](C2CC2)C1: 381
- O=[N+]([O-])[C@@H]1CC[C@@H](C2CC2)CC1: 381

C6H6F3NO4 (±1 kJ/mol)

- CC(=O)OCC(=O)O/N=C/C(F)(F)F: 0
- CC(=O)OCC(=O)O/N=C\C(F)(F)F: 9

C8H12O3S2 (±1 kJ/mol)

- C=C[C@H](S/C=C\CC(=O)O)[S@](C)=O: 0
- C=C[C@H](S/C=C/CC(=O)O)[S@](C)=O: 4
- C=C[C@H](S/C=C\CC(=O)O)[S@@](C)=O: 5
- C=C[C@H](S/C=C/CC(=O)O)[S@@](C)=O: 6

C12H13ClO (±3 kJ/mol)

- OC[C@H]1CCC=C1c1ccc(Cl)cc1: 0
- ClC[C@H]1CCC=C1Oc1ccccc1: 28
- CO[C@H]1CCC=C1c1ccc(Cl)cc1: 38
- COc1ccc(/C=C(\Cl)C2CC2)cc1: 129
- COc1ccc(/C(=C/Cl)C2CC2)cc1: 134
- COC[C@H]1C=C(c2ccc(Cl)cc2)C1: 136
- COc1ccc([C@H]2C=C(CCl)C2)cc1: 138
- COCC1=C[C@H](c2ccc(Cl)cc2)C1: 154

C7H10N2O (±1.9 kJ/mol)

- NCOc1cccc(N)c1: 0
- NCc1ncccc1CO: 7
- COCc1cccnc1N: 10
- COc1ncccc1CN: 17
- NCc1ccc([C@H]2CO2)[nH]1: 123

C3H7NO2 (±1.2 kJ/mol)

- CC(=N)OCO: 0
- NCC(=O)CO: 24
- COCC(=N)O: 42
- COC(=N)CO: 46
- OC/C=N/CO: 75
- CNOC(C)=O: 109
- CO/C(C)=N/O: 160
- C/[N+]([O-])=C/CO: 205
- C[C@H](CO)N=O: 221
- CO/C=[N+](/C)[O-]: 257
- ON1CCCO1: 274
- NC[C@H]1COO1: 355

C15H16O2 (±3 kJ/mol)

- COC(=O)c1ccc2cccc(C(C)C)c2c1: 0
- c1ccc(CCOCOc2ccccc2)cc1: 126
- COc1cccc(OCCc2ccccc2)c1: 142
- C#CCCC(=O)O[C@H](C=C)c1ccc(C)cc1: 257
- C=C/C=C(\Oc1ccccc1)C(=O)C1CCC1: 275

C10H10F4N2 (±3 kJ/mol)

- FC(F)[C@H]1Cc2cncnc2[C@H](C(F)F)C1: 0
- C=Cc1nc(C(F)(F)C(F)F)ccc1CN: 104